Tautomers (calculated, isolated molecules, 298.15 K, ±0.03 eV)

tautomer A: tautomer B | ΔH (A to B) (eV) | ΔG (A to B) (eV)
- C=C(O)OCc1ccccc1: CC(=O)OCc1ccccc1 | -1.132 | -1.145
- CC(C)(C)C(=C(N)O)c1ccccc1: CC(C)(C)C(C(N)=O)c1ccccc1 | -1.047 | -1.049
- CC(C)(C)C(C(=N)O)c1ccccc1: CC(C)(C)C(C(N)=O)c1ccccc1 | -0.568 | -0.588
- CC(C)(C)C(=CO)c1ccccc1: CC(C)(C)C(C=O)c1ccccc1 | -0.212 | -0.216